Calculated enthalpies of homolysis of Cc1nnncc1NS(=O)(=O)C1COC(C#CN(C)C)C1 (gas phase, 298.15 K, some bonds left out, from a machine-learned potential, ±3 kJ/mol):

bond: radicals formed; enthalpy of homolysis (kJ/mol)
- C-C: [CH3] + CN(C)C#CC1CC(S(=O)(=O)Nc2[c]nnnc2)CO1; 420.5
- C-N: Cc1[c]cnnn1 + CN(C)C#CC1CC(S([NH])(=O)=O)CO1; 422.9
- N-S: Cc1nnncc1[NH] + CN(C)C#CC1CC([S](=O)=O)CO1; 259.9
- C-S: Cc1nnncc1N[S](=O)=O + CN(C)C#CC1C[CH]CO1; 315.9
- C-C: Cc1nnncc1NS(=O)(=O)C1C[CH]OC1 + [C]#CN(C)C; 417.9
- C-N: [C]#CC1CC(S(=O)(=O)Nc2cnnnc2C)CO1 + C[N]C; 480.0
- C-N: C[N]C#CC1CC(S(=O)(=O)Nc2cnnnc2C)CO1 + [CH3]; 285.7
- C-H: [CH2]c1nnncc1NS(=O)(=O)C1COC(C#CN(C)C)C1 + [H]; 387.4
- C-H: Cc1nnn[c]c1NS(=O)(=O)C1COC(C#CN(C)C)C1 + [H]; 448.9
- N-H: Cc1nnncc1[N]S(=O)(=O)C1COC(C#CN(C)C)C1 + [H]; 392.9
- C-H: Cc1nnncc1NS(=O)(=O)[C]1COC(C#CN(C)C)C1 + [H]; 396.3
- C-H: Cc1nnncc1NS(=O)(=O)C1[CH]OC(C#CN(C)C)C1 + [H]; 384.3
- C-H: Cc1nnncc1NS(=O)(=O)C1CO[C](C#CN(C)C)C1 + [H]; 349.6
- C-H: Cc1nnncc1NS(=O)(=O)C1[CH]C(C#CN(C)C)OC1 + [H]; 416.6